## Calculated bond strengths (gas phase, 298.15 K, some bonds left out, machine-learned potential, ±2 kJ/mol)

### Cc1cccc(NC[N+](=O)[O-])c1

bond,radicals formed,bond dissociation enthalpy (kJ/mol)
C-H,Cc1[c]ccc(NC[N+](=O)[O-])c1 + [H],476
C-H,Cc1cc[c]c(NC[N+](=O)[O-])c1 + [H],472
C-H,Cc1c[c]cc(NC[N+](=O)[O-])c1 + [H],472
C-H,Cc1[c]c(NC[N+](=O)[O-])ccc1 + [H],470
C-C,[CH3] + O=[N+]([O-])CNc1c[c]ccc1,433
C-N,Cc1c[c]ccc1 + [NH]C[N+](=O)[O-],426
N-H,Cc1cccc([N]C[N+](=O)[O-])c1 + [H],390
C-H,[CH2]c1cccc(NC[N+](=O)[O-])c1 + [H],375
C-H,Cc1cccc(N[CH][N+](=O)[O-])c1 + [H],346
C-N,Cc1cccc([NH])c1 + [CH2][N+](=O)[O-],318
C-N,[CH2]Nc1cccc(C)c1 + O=[N+][O-],230

### C#CCNC(=O)OCC=C

bond,radicals formed,bond dissociation enthalpy (kJ/mol)
C-H,[C]#CCNC(=O)OCC=C + [H],558
C-C,[C]#C + [CH2]NC(=O)OCC=C,487
C-H,[CH]=CCOC(=O)NCC#C + [H],467
C-H,C#CCNC(=O)OC[C]=C + [H],460
N-H,C#CC[N]C(=O)OCC=C + [H],455
C-N,C#CC[NH] + C=CCO[C]=O,423
C-C,C#CCNC(=O)O[CH2] + [CH]=C,416
C-O,C#CCN[C]=O + C=CC[O],416
C-H,C#CCNC(=O)O[CH]C=C + [H],347
C-N,C#C[CH2] + C=CCOC([NH])=O,345
C-H,C#C[CH]NC(=O)OCC=C + [H],343
C-O,C#CCNC([O])=O + [CH2]C=C,312

### CC(=O)NC=NC(=O)Cc1ccc(Cl)cc1

bond,radicals formed,bond dissociation enthalpy (kJ/mol)
C-H,CC(=O)NC=NC(=O)Cc1c[c]c(Cl)cc1 + [H],479
C-H,CC(=O)NC=NC(=O)Cc1[c]cc(Cl)cc1 + [H],476
N-H,CC(=O)[N]C=NC(=O)Cc1ccc(Cl)cc1 + [H],463
C-N,CC([NH])=O + [CH]=NC(=O)Cc1ccc(Cl)cc1,453
C-H,CC(=O)N[C]=NC(=O)Cc1ccc(Cl)cc1 + [H],428
C-H,[CH2]C(=O)NC=NC(=O)Cc1ccc(Cl)cc1 + [H],409
C-C,[CH2]C(=O)N=CNC(C)=O + Clc1cc[c]cc1,408
C-Cl,CC(=O)NC=NC(=O)Cc1cc[c]cc1 + [Cl],407
C-N,C[C]=O + [NH]C=NC(=O)Cc1ccc(Cl)cc1,399
C-C,[CH3] + O=[C]NC=NC(=O)Cc1ccc(Cl)cc1,383
C-N,CC(=O)NC=[N] + O=[C]Cc1ccc(Cl)cc1,358
C-H,CC(=O)NC=NC(=O)[CH]c1ccc(Cl)cc1 + [H],353
C-C,CC(=O)NC=N[C]=O + [CH2]c1ccc(Cl)cc1,286

### CC(=O)NCC=CCN

bond,radicals formed,bond dissociation enthalpy (kJ/mol)
C-H,CC(=O)NC[C]=CCN + [H],454
N-H,CC(=O)[N]CC=CCN + [H],453
C-H,CC(=O)NCC=[C]CN + [H],453
N-H,CC(=O)NCC=CC[NH] + [H],422
C-H,[CH2]C(=O)NCC=CCN + [H],412
C-N,C[C]=O + [NH]CC=CCN,406
C-C,[CH2]NC(C)=O + [CH]=CCN,396
C-C,[CH]=CCNC(C)=O + [CH2]N,393
C-C,[CH3] + NCC=CCN[C]=O,370
C-N,CC([NH])=O + [CH2]C=CCN,339
C-H,CC(=O)N[CH]C=CCN + [H],337
C-H,CC(=O)NCC=C[CH]N + [H],324
C-N,[CH2]C=CCNC(C)=O + [NH2],299

### COCC(=O)Nc1cccc(C(N)=O)c1

bond,radicals formed,bond dissociation enthalpy (kJ/mol)
C-N,COCC([NH])=O + NC(=O)c1c[c]ccc1,482
C-H,COCC(=O)Nc1[c]ccc(C(N)=O)c1 + [H],475
C-H,COCC(=O)Nc1c[c]cc(C(N)=O)c1 + [H],472
C-H,COCC(=O)Nc1cc[c]c(C(N)=O)c1 + [H],468
N-H,COCC(=O)Nc1cccc(C([NH])=O)c1 + [H],464
C-H,COCC(=O)Nc1[c]c(C(N)=O)ccc1 + [H],462
C-C,COCC(=O)Nc1c[c]ccc1 + N[C]=O,424
N-H,COCC(=O)[N]c1cccc(C(N)=O)c1 + [H],423
C-N,COCC(=O)Nc1cccc([C]=O)c1 + [NH2],413
C-H,[CH2]OCC(=O)Nc1cccc(C(N)=O)c1 + [H],408
C-H,CO[CH]C(=O)Nc1cccc(C(N)=O)c1 + [H],371
C-N,COC[C]=O + [NH]c1cccc(C(N)=O)c1,366
C-C,[CH2]OC + NC(=O)c1cccc(N[C]=O)c1,360
C-O,[CH3] + NC(=O)c1cccc(NC(=O)C[O])c1,352
C-O,C[O] + [CH2]C(=O)Nc1cccc(C(N)=O)c1,348

### CN(CC1CO1)C(=O)CC(C)(C)C

bond,radicals formed,bond dissociation enthalpy (kJ/mol)
C-H,CN(CC1[CH]O1)C(=O)CC(C)(C)C + [H],435
C-H,CN(C[C]1CO1)C(=O)CC(C)(C)C + [H],430
C-H,[CH2]C(C)(C)CC(=O)N(C)CC1CO1 + [H],428
C-H,CN(CC1CO1)C(=O)[CH]C(C)(C)C + [H],396
C-H,CN([CH]C1CO1)C(=O)CC(C)(C)C + [H],396
C-H,[CH2]N(CC1CO1)C(=O)CC(C)(C)C + [H],388
C-N,C[N]CC1CO1 + CC(C)(C)C[C]=O,378
C-N,[CH3] + CC(C)(C)CC(=O)[N]CC1CO1,377
C-C,[CH2]N(C)C(=O)CC(C)(C)C + [CH]1CO1,370
C-N,C[N]C(=O)CC(C)(C)C + [CH2]C1CO1,366
C-C,C[C](C)CC(=O)N(C)CC1CO1 + [CH3],360
C-C,CN([C]=O)CC1CO1 + [CH2]C(C)(C)C,357
C-C,[CH2]C(=O)N(C)CC1CO1 + C[C](C)C,346

### COC(=O)C1CCC(C(=O)O)C(SC)C1

bond,radicals formed,bond dissociation enthalpy (kJ/mol)
O-H,COC(=O)C1CCC(C([O])=O)C(SC)C1 + [H],460
C-O,COC(=O)C1CCC([C]=O)C(SC)C1 + [OH],459
C-O,C[O] + CSC1CC([C]=O)CCC1C(=O)O,421
C-H,COC(=O)C1C[CH]C(C(=O)O)C(SC)C1 + [H],419
C-H,COC(=O)C1[CH]CC(C(=O)O)C(SC)C1 + [H],418
C-H,[CH2]OC(=O)C1CCC(C(=O)O)C(SC)C1 + [H],416
C-H,COC(=O)C1[CH]C(SC)C(C(=O)O)CC1 + [H],415
C-H,COC(=O)C1CCC(C(=O)O)[C](SC)C1 + [H],394
C-H,[CH2]SC1CC(C(=O)OC)CCC1C(=O)O + [H],394
C-C,CO[C]=O + CSC1C[CH]CCC1C(=O)O,387
C-C,COC(=O)C1CC[CH]C(SC)C1 + O=[C]O,385
C-H,COC(=O)[C]1CCC(C(=O)O)C(SC)C1 + [H],383
C-H,COC(=O)C1CC[C](C(=O)O)C(SC)C1 + [H],375
C-O,[CH3] + CSC1CC(C([O])=O)CCC1C(=O)O,368
C-S,COC(=O)C1CCC(C(=O)O)C([S])C1 + [CH3],309
C-S,COC(=O)C1C[CH]C(C(=O)O)CC1 + C[S],304

### CCC(c1nnns1)(c1nnoc1C(F)(F)F)C(C)(O)NNC

bond,radicals formed,bond dissociation enthalpy (kJ/mol)
C-F,CCC(c1nnns1)(c1nnoc1[C](F)F)C(C)(O)NNC + [F],485
C-H,[CH2]C(O)(NNC)C(CC)(c1nnns1)c1nnoc1C(F)(F)F + [H],431
C-H,[CH2]CC(c1nnns1)(c1nnoc1C(F)(F)F)C(C)(O)NNC + [H],426
C-C,CC[C](c1nnns1)C(C)(O)NNC + FC(F)(F)c1[c]nno1,419
C-H,C[CH]C(c1nnns1)(c1nnoc1C(F)(F)F)C(C)(O)NNC + [H],415
C-C,CC[C](c1nnoc1C(F)(F)F)C(C)(O)NNC + [c]1nnns1,404
C-O,CCC([C](C)NNC)(c1nnns1)c1nnoc1C(F)(F)F + [OH],395
C-H,[CH2]NNC(C)(O)C(CC)(c1nnns1)c1nnoc1C(F)(F)F + [H],394
C-C,[CH3] + [CH2]C(c1nnns1)(c1nnoc1C(F)(F)F)C(C)(O)NNC,380
C-C,CCC([C](O)NNC)(c1nnns1)c1nnoc1C(F)(F)F + [CH3],349
N-H,CCC(c1nnns1)(c1nnoc1C(F)(F)F)C(C)(O)N[N]C + [H],331
N-H,CCC(c1nnns1)(c1nnoc1C(F)(F)F)C(C)(O)[N]NC + [H],322
C-C,[CH2]C + CNNC(C)(O)[C](c1nnns1)c1nnoc1C(F)(F)F,298
C-N,CCC([C](C)O)(c1nnns1)c1nnoc1C(F)(F)F + CN[NH],283
C-N,CCC(c1nnns1)(c1nnoc1C(F)(F)F)C(C)(O)N[NH] + [CH3],277
N-N,CCC(c1nnns1)(c1nnoc1C(F)(F)F)C(C)([NH])O + C[NH],276
C-C,CC[C](c1nnns1)c1nnoc1C(F)(F)F + CNN[C](C)O,275